Calculated enthalpies of isomers (isolated molecules, 298.15 K):

C13H21FN6O2 (±0.014 eV)

isomer: ΔH relative to the lowest isomer listed (eV)
- CCC(=O)N[C@@]1(F)C[C@@](N)(CO)C[C@@H]1/N=N/c1c[nH]c(C)n1: 0.000
- CCC(=O)N[C@@]1(F)C[C@](N)(CO)C[C@@H]1/N=N/c1c[nH]c(C)n1: 0.142
- CCC(=O)N[C@@]1(F)C[C@](N)(CO)C[C@@H]1/N=N\c1c[nH]c(C)n1: 0.394

C11H15F3N6O3S (±0.015 eV)

- O=C(Nc1nnon1)[C@@H](O)C[C@@H]1CCC[C@H]2S[C@@]2(NC(F)(F)F)N1: 0.000
- O=C(Nc1nnon1)[C@@H](O)C[C@H]1CCC[C@@H]2S[C@@]2(NC(F)(F)F)N1: 0.630
- O=C(Nc1nnon1)[C@@H](O)C[C@@H]1CCC[C@@H]2S[C@@]2(NC(F)(F)F)N1: 0.733

C18H18N4O2 (±0.04 eV)

- C=Cc1cc(/C=C/c2ncnc3c2CCOC3)nc(NC(C)=O)c1: 0.000
- c1nc2c(o1)C[C@@H](OCc1cnc3cnc4c(c3c1)NCC4)CC2: 0.318
- N#Cc1ccnc2ccc(C(=O)N[C@H]3CC[C@@H](/C=N\O)CC3)cc12: 0.452
- N#Cc1ccc(CNc2ccc3c(CCO)[nH]c(NO)c3c2)cc1: 1.758
- C=Cc1cccc(N(C)C)c1Oc1nnc2ccc(CO)cc2n1: 1.889

C4H5N5O3 (±0.02 eV)

- COC(=O)n1nnnc1C(N)=O: 0.000
- CNC(=O)n1ncc([N+](=O)[O-])n1: 2.563

C10H12N6O2S (±0.013 eV)

- O=[N+]([O-])[C@@H]1CNC[C@@H]1CSc1nccc2n[nH]nc12: 0.000
- O=[N+]([O-])[C@@H]1CNC[C@H]1CSc1nccc2n[nH]nc12: 0.002

C10H14O3 (±0.02 eV)

- CC(=O)O[C@@H](C=O)/C=C/C1CCC1: 0.000
- C=C[C@@H](C=O)OC/C=C\CC(C)=O: 0.769